Calculated enthalpies of isomers (gas phase, 298.15 K)

**C9H19N3O3 (±0.2 kcal/mol)**

isomer: relative enthalpy (kcal/mol)
NN[C@]1([C@H](CO)C(N)=O)CC[C@@H](CO)C1: 2.5
NN[C@]1([C@@H](CO)C(N)=O)CC[C@H](CO)C1: 1.2
NN[C@]1([C@@H](CO)C(N)=O)CC[C@@H](CO)C1: 0.9
NN[C@]1([C@H](CO)C(N)=O)CC[C@H](CO)C1: 0.0

**C11H20N2O2S (±0.3 kcal/mol)**

C1C[C@H]2CCS[C@@H](O[C@@H]3CO3)[C@H]2CNCN1: 4.4
C1C[C@H]2CCS[C@@H](O[C@H]3CO3)[C@H]2CNCN1: 2.7
C1C[C@H]2CCS[C@H](O[C@H]3CO3)[C@H]2CNCN1: 1.9
C1C[C@H]2CCS[C@H](O[C@H]3CO3)[C@@H]2CNCN1: 0.0

**C12H15NO (±0.6 kcal/mol)**

CC(=O)Cc1ncccc1C1CCC1: 28.9
CC(C)(C)c1ccc(-c2ccco2)[nH]1: 20.9
COc1cc2cccc(C(C)C)c2[nH]1: 14.1
CC(C)c1cc2cccc(CO)c2[nH]1: 3.5
CC(C)(C)c1cc2cccc(O)c2[nH]1: 0.0

**C6H9NO4 (±0.5 kcal/mol)**

O=C(O)CC/C(=N/O)[C@H]1CO1: 51.7
COC[C@](O)(C#N)C(=O)OC: 25.4
COC(=O)[C@H](O)/C=C/C(N)=O: 0.0